Enthalpies of homolysis of N=C(O)CC(=O)O (computed, gas phase, 298.15 K, machine-learned potential, ±0.019 eV)

{"bond": "O-H", "radicals_formed": "N=C(O)CC([O])=O + [H] (hydrogen atom)", "enthalpy_of_homolysis_ev": 4.843}
{"bond": "C-O", "radicals_formed": "N=C(O)C[C]=O + [OH] (hydroxyl radical)", "enthalpy_of_homolysis_ev": 4.762}
{"bond": "C-O", "radicals_formed": "N=[C]CC(=O)O + [OH] (hydroxyl radical)", "enthalpy_of_homolysis_ev": 4.717}
{"bond": "O-H", "radicals_formed": "N=C([O])CC(=O)O + [H] (hydrogen atom)", "enthalpy_of_homolysis_ev": 4.417}
{"bond": "N-H", "radicals_formed": "[N]=C(O)CC(=O)O + [H] (hydrogen atom)", "enthalpy_of_homolysis_ev": 4.380}
{"bond": "C-C", "radicals_formed": "N=[C]O + [CH2]C(=O)O", "enthalpy_of_homolysis_ev": 3.920}
{"bond": "C-H", "radicals_formed": "N=C(O)[CH]C(=O)O + [H] (hydrogen atom)", "enthalpy_of_homolysis_ev": 3.827}
{"bond": "C-C", "radicals_formed": "[CH2]C(=N)O + O=[C]O", "enthalpy_of_homolysis_ev": 3.690}